## Computed enthalpies of homolysis (gas phase, 298.15 K, ±0.5 kcal/mol)

### OCC(=CF)C1CC1

| bond | radicals formed | enthalpy of homolysis (kcal/mol) |
| --- | --- | --- |
| C-O | [OH] (hydroxyl radical) + [CH2]C(=CF)C1CC1 | 79.9 |
| C-H | O[CH]C(=CF)C1CC1 + [H] (hydrogen atom) | 80.9 |
| C-C | [CH2]O + FC=[C]C1CC1 | 96.0 |
| C-H | OCC(=CF)[C]1CC1 + [H] (hydrogen atom) | 96.3 |
| O-H | [O]CC(=CF)C1CC1 + [H] (hydrogen atom) | 105.4 |
| C-H | OCC(=CF)C1[CH]C1 + [H] (hydrogen atom) | 108.3 |
| C-C | OC[C]=CF + [CH]1CC1 | 112.0 |
| C-H | OCC(=[C]F)C1CC1 + [H] (hydrogen atom) | 112.8 |
| C-F | [CH]=C(CO)C1CC1 + [F] (fluorine atom) | 123.7 |

### OCC=C(F)C1CC1

| bond | radicals formed | enthalpy of homolysis (kcal/mol) |
| --- | --- | --- |
| C-O | [OH] (hydroxyl radical) + [CH2]C=C(F)C1CC1 | 78.6 |
| C-H | O[CH]C=C(F)C1CC1 + [H] (hydrogen atom) | 79.0 |
| C-H | OCC=C(F)[C]1CC1 + [H] (hydrogen atom) | 97.2 |
| C-C | [CH2]O + [CH]=C(F)C1CC1 | 100.8 |
| O-H | [O]CC=C(F)C1CC1 + [H] (hydrogen atom) | 105.4 |
| C-H | OCC=C(F)C1[CH]C1 + [H] (hydrogen atom) | 109.4 |
| C-H | OC[C]=C(F)C1CC1 + [H] (hydrogen atom) | 112.6 |
| C-C | OCC=[C]F + [CH]1CC1 | 114.9 |
| C-F | OCC=[C]C1CC1 + [F] (fluorine atom) | 122.3 |

### SC(=CCl)C1CC1

| bond | radicals formed | enthalpy of homolysis (kcal/mol) |
| --- | --- | --- |
| S-H | [S]C(=CCl)C1CC1 + [H] (hydrogen atom) | 77.7 |
| C-S | [SH] (sulfanyl radical) + ClC=[C]C1CC1 | 84.0 |
| C-Cl | [CH]=C(S)C1CC1 + [Cl] (chlorine atom) | 96.0 |
| C-H | SC(=CCl)[C]1CC1 + [H] (hydrogen atom) | 96.5 |
| C-C | S[C]=CCl + [CH]1CC1 | 106.5 |
| C-H | SC(=CCl)C1[CH]C1 + [H] (hydrogen atom) | 108.7 |
| C-H | SC(=[C]Cl)C1CC1 + [H] (hydrogen atom) | 109.9 |

### C=CCC(=O)C1CC1

| bond | radicals formed | enthalpy of homolysis (kcal/mol) |
| --- | --- | --- |
| C-C | [CH2]C=C (allyl radical) + O=[C]C1CC1 | 69.5 |
| C-H | C=C[CH]C(=O)C1CC1 + [H] (hydrogen atom) | 80.5 |
| C-C | [CH]=C (vinyl radical) + [CH2]C(=O)C1CC1 | 94.3 |
| C-C | C=CC[C]=O + [CH]1CC1 | 95.6 |
| C-H | C=CCC(=O)[C]1CC1 + [H] (hydrogen atom) | 105.6 |
| C-H | C=[C]CC(=O)C1CC1 + [H] (hydrogen atom) | 108.0 |
| C-H | C=CCC(=O)C1[CH]C1 + [H] (hydrogen atom) | 109.6 |
| C-H | [CH]=CCC(=O)C1CC1 + [H] (hydrogen atom) | 111.0 |

### CC#CC(=O)C1CC1

| bond | radicals formed | enthalpy of homolysis (kcal/mol) |
| --- | --- | --- |
| C-H | [CH2]C#CC(=O)C1CC1 + [H] (hydrogen atom) | 90.2 |
| C-C | CC#C[C]=O + [CH]1CC1 | 94.5 |
| C-H | CC#CC(=O)[C]1CC1 + [H] (hydrogen atom) | 105.5 |
| C-H | CC#CC(=O)C1[CH]C1 + [H] (hydrogen atom) | 109.5 |
| C-C | [C]#CC + O=[C]C1CC1 | 116.4 |
| C-C | [CH3] (methyl radical) + [C]#CC(=O)C1CC1 | 125.9 |

### CC(=O)NC(=O)C1CC1

| bond | radicals formed | enthalpy of homolysis (kcal/mol) |
| --- | --- | --- |
| C-C | [CH3] (methyl radical) + O=[C]NC(=O)C1CC1 | 89.5 |
| C-H | [CH2]C(=O)NC(=O)C1CC1 + [H] (hydrogen atom) | 97.8 |
| C-C | CC(=O)N[C]=O + [CH]1CC1 | 99.2 |
| C-N | C[C]=O (acetyl radical) + [NH]C(=O)C1CC1 | 100.2 |
| C-N | CC([NH])=O + O=[C]C1CC1 | 100.8 |
| C-H | CC(=O)NC(=O)[C]1CC1 + [H] (hydrogen atom) | 107.3 |
| C-H | CC(=O)NC(=O)C1[CH]C1 + [H] (hydrogen atom) | 109.7 |
| N-H | CC(=O)[N]C(=O)C1CC1 + [H] (hydrogen atom) | 112.9 |